Vibrations of CC(=O)CN(B(O)O)C(=O)O, C4H8BNO5, calculated (gas phase, harmonic):

Harmonic vibrations (cm^-1): 36, 48, 79, 104, 114, 123, 240, 305, 351, 358, 402, 433, 460, 521, 547, 561, 575, 667, 683, 766, 783, 810, 830, 861, 983, 1005, 1038, 1106, 1121, 1204, 1224, 1246, 1313, 1388, 1404, 1428, 1457, 1474, 1484, 1490, 1500, 1776, 1796, 3043, 3080, 3112, 3131, 3166, 3651, 3805, 3882
Zero-point energy: 376.6 kJ/mol
Entropy at 298.15 K (vibrations below 60 cm^-1 counted as 60): 445.3 J/(mol K)
Rotational constants (GHz): 1.490, 0.924, 0.660